Computed positions (Å), displacements from the relaxed shape (Å), forces (eV/Å, ±0.009) and work on the way back, half of force times distance (eV), distorted molecules. Atoms in the order of the SMILES, hydrogens last

F/C=N/CCl

atom x y z dx dy dz Fx Fy Fz work
F1 2.15 1.25 0.65 -0.01 0.07 -0.01 -1.25 -1.23 -0.01 0.04
C2 1.03 0.47 0.61 0.01 -0.05 0.03 -1.04 2.26 -4.42 0.13
N3 0.32 0.48 -0.50 -0.07 0.00 0.00 3.34 0.36 2.66 0.12
C4 -0.88 -0.27 -0.48 -0.03 -0.01 -0.02 0.58 -0.67 1.34 0.02
Cl5 -0.76 -1.69 -1.47 -0.06 0.03 -0.01 0.26 -1.04 -0.75 0.02
H6 0.74 0.10 1.54 -0.01 0.04 0.01 -0.11 -0.83 1.42 0.01
H7 -1.63 0.30 -0.91 0.01 -0.04 -0.02 -1.48 1.16 -0.55 0.03
H8 -1.14 -0.62 0.51 -0.01 -0.03 -0.03 -0.29 -0.01 0.30 0.00

Sum of the work: 0.36 eV. Energy above the relaxed shape: 0.36 eV

CO/C(Cc1cccs1)=N\CC(F)(F)F

atom x y z dx dy dz Fx Fy Fz work
C1 1.47 -2.00 -0.55 0.00 0.00 0.00 0.02 0.00 -0.01 0.00
O2 1.43 -0.59 -0.72 0.00 0.00 0.00 -0.01 0.00 0.00 0.00
C3 0.93 0.19 0.26 0.00 0.00 0.00 -0.01 0.06 0.00 0.00
C4 0.32 -0.44 1.48 0.00 0.00 0.00 -0.08 0.13 -0.11 0.00
C5 -1.04 -1.01 1.17 0.00 0.00 0.00 1.39 -1.53 1.79 0.00
C6 -2.01 -0.59 0.38 -0.02 -0.09 0.05 0.71 6.09 -4.01 0.38
C7 -3.18 -1.28 0.29 0.00 0.00 0.00 -1.47 -1.63 0.44 0.00
C8 -3.11 -2.37 1.11 0.00 0.00 0.00 -0.22 -0.48 0.23 0.00
S9 -1.60 -2.45 1.93 0.00 0.00 0.00 -0.05 -0.51 0.34 0.00
N10 0.93 1.45 0.15 0.00 0.00 0.00 0.01 -0.03 -0.01 0.00
C11 1.49 1.99 -1.07 0.00 0.00 0.00 -0.01 0.00 0.02 0.00
C12 1.26 3.48 -1.11 0.00 0.00 0.00 -0.05 -0.01 0.01 0.00
F13 1.85 4.11 -0.09 0.00 0.00 0.00 0.01 0.00 0.01 0.00
F14 1.78 3.99 -2.24 0.00 0.00 0.00 0.01 0.01 -0.02 0.00
F15 -0.03 3.79 -1.09 0.00 0.00 0.00 0.02 0.00 0.00 0.00
H16 2.15 -2.28 0.25 0.00 0.00 0.00 0.00 -0.01 0.00 0.00
H17 0.48 -2.41 -0.36 0.00 0.00 0.00 -0.02 -0.01 0.01 0.00
H18 1.84 -2.40 -1.49 0.00 0.00 0.00 0.00 0.00 0.00 0.00
H19 0.97 -1.22 1.88 0.00 0.00 0.00 -0.05 -0.01 -0.01 0.00
H20 0.24 0.34 2.23 0.00 0.00 0.00 -0.01 -0.01 -0.02 0.00
H21 -1.84 0.41 -0.24 0.00 0.00 0.00 -0.36 -2.14 1.33 0.00
H22 -4.04 -1.04 -0.31 0.00 0.00 0.00 0.12 0.12 -0.03 0.00
H23 -3.86 -3.13 1.28 0.00 0.00 0.00 0.02 -0.04 0.04 0.00
H24 2.56 1.81 -1.14 0.00 0.00 0.00 0.01 0.00 0.00 0.00
H25 1.02 1.56 -1.96 0.00 0.00 0.00 0.00 0.00 0.00 0.00

Sum of the work: 0.38 eV. Energy above the relaxed shape: 0.41 eV

O=C1OC[C@H](C2CC2)[C@@H]1O

atom x y z dx dy dz Fx Fy Fz work
O1 -1.09 -2.65 1.61 -0.02 -0.01 0.00 -0.03 0.27 -0.27 0.00
C2 -1.22 -1.63 0.99 -0.01 -0.01 -0.01 -0.26 0.22 -0.35 0.00
O3 -1.88 -1.52 -0.21 -0.04 0.00 -0.02 1.05 0.09 1.14 0.03
C4 -1.69 -0.15 -0.66 0.02 0.01 0.02 -1.72 -0.57 -0.62 0.03
C5 -0.49 0.41 0.06 0.02 -0.02 0.00 -1.16 2.23 0.50 0.03
C6 0.76 0.06 -0.59 -0.03 -0.01 0.02 2.73 0.71 -1.25 0.06
C7 2.00 0.94 -0.38 0.00 0.02 -0.01 -0.74 -1.65 -0.63 0.01
C8 1.32 0.96 -1.71 0.01 0.00 -0.01 -0.25 -0.82 1.26 0.01
C9 -0.69 -0.24 1.41 0.00 0.02 0.00 1.71 -2.33 -0.68 0.02
O10 0.47 -0.36 2.22 0.02 0.00 0.01 -0.60 1.18 -0.81 0.01
H11 -2.65 0.35 -0.43 -0.01 -0.02 0.03 0.64 0.14 -0.07 0.01
H12 -1.58 -0.21 -1.75 -0.02 0.01 0.00 0.16 0.19 0.21 0.00
H13 -0.62 1.54 0.15 -0.03 0.03 0.02 0.33 -1.27 -0.21 0.03
H14 0.98 -0.99 -0.73 0.01 0.01 -0.01 -0.11 -0.03 0.14 0.00
H15 2.94 0.42 -0.28 -0.02 -0.01 0.03 0.13 0.04 -0.03 0.00
H16 1.87 1.76 0.28 -0.01 -0.01 -0.01 -0.10 0.92 0.60 0.01
H17 1.79 0.52 -2.56 -0.01 0.02 -0.01 0.29 -0.42 -0.30 0.00
H18 0.74 1.80 -1.94 0.01 -0.04 0.00 -0.62 1.02 -0.25 0.02
H19 -1.48 0.19 1.93 0.03 -0.05 -0.02 -1.45 1.15 1.12 0.06
H20 0.43 -1.22 2.59 0.01 0.01 -0.03 0.00 -1.07 0.51 0.01

Sum of the work: 0.35 eV. Energy above the relaxed shape: 0.35 eV

C[Si](C)(C)COCOCC#N

atom x y z dx dy dz Fx Fy Fz work
C1 2.01 -1.57 1.64 0.00 0.00 0.02 -1.52 -1.68 -0.53 0.01
Si2 0.35 -0.83 1.26 0.02 0.02 0.02 -0.73 -0.66 -0.98 0.02
C3 0.10 0.81 2.05 0.00 0.02 -0.03 0.04 -1.16 1.95 0.04
C4 -1.04 -2.04 1.72 -0.01 -0.01 -0.03 0.68 0.30 0.94 0.02
C5 0.25 -0.63 -0.66 0.02 -0.01 -0.03 -0.76 0.48 1.59 0.03
O6 -0.99 0.07 -0.94 0.01 0.00 0.00 0.24 -0.29 -1.05 0.00
C7 -1.25 0.16 -2.33 0.00 -0.01 -0.03 0.78 0.23 1.24 0.02
O8 -0.38 1.06 -2.99 -0.01 0.01 -0.01 0.21 -0.09 -0.28 0.00
C9 -0.42 2.40 -2.53 0.01 0.03 -0.03 -0.77 -1.64 2.50 0.07
C10 0.53 2.63 -1.40 0.02 0.02 0.00 -1.77 -0.48 -2.11 0.02
N11 1.27 2.82 -0.56 -0.01 0.01 0.00 1.40 0.36 1.57 0.01
H12 2.14 -2.53 1.07 -0.03 -0.02 -0.01 -0.04 0.77 0.42 0.01
H13 2.10 -1.79 2.68 -0.01 -0.01 0.00 0.18 -0.09 0.61 0.00
H14 2.75 -0.89 1.35 -0.05 -0.01 0.01 1.51 1.08 -0.43 0.05
H15 0.87 1.48 1.75 0.02 -0.03 -0.01 0.67 0.82 -0.24 0.00
H16 0.15 0.67 3.17 -0.02 -0.01 0.00 0.13 0.21 -1.01 0.00
H17 -0.86 1.22 1.86 0.02 0.01 0.01 -0.77 0.41 -0.41 0.01
H18 -1.02 -2.17 2.83 0.02 0.00 0.00 -0.17 0.02 -0.85 0.00
H19 -0.84 -3.02 1.27 0.05 -0.01 -0.02 -0.23 0.19 0.02 0.01
H20 -2.03 -1.66 1.43 -0.03 -0.01 -0.02 0.15 -0.19 -0.03 0.00
H21 0.24 -1.60 -1.12 0.00 -0.01 0.02 0.07 -0.55 -0.47 0.00
H22 1.09 -0.05 -1.01 0.01 0.00 0.00 0.50 0.25 -0.44 0.00
H23 -1.13 -0.82 -2.81 0.00 -0.03 0.00 0.09 0.39 -0.02 0.01
H24 -2.25 0.53 -2.39 0.02 -0.01 0.00 -0.78 0.15 -0.15 0.01
H25 -0.14 3.01 -3.32 0.02 -0.01 0.00 0.40 1.14 -1.52 0.00
H26 -1.44 2.64 -2.16 0.00 0.02 0.00 0.48 0.04 -0.34 0.00

Sum of the work: 0.33 eV. Energy above the relaxed shape: 0.36 eV

CC[C@H](C=O)/C=C\C(N)=O

atom x y z dx dy dz Fx Fy Fz work
C1 2.32 1.43 -1.25 -0.03 0.00 0.06 3.40 -0.03 -0.40 0.06
C2 1.44 1.41 -0.06 -0.03 0.04 0.01 1.81 -3.93 0.33 0.10
C3 0.27 0.53 -0.34 0.03 0.04 -0.08 -2.87 1.04 3.45 0.16
C4 -0.79 1.13 -1.24 -0.02 0.03 -0.02 0.30 0.01 -0.77 0.00
O5 -0.69 2.26 -1.68 0.03 0.01 -0.07 -0.58 -1.11 0.47 0.03
C6 -0.45 0.24 1.11 0.04 -0.03 0.08 1.65 1.34 -4.64 0.17
C7 -1.20 -0.78 1.36 0.02 0.00 -0.04 -2.85 -3.33 3.91 0.11
C8 -1.45 -2.04 0.57 -0.02 -0.05 0.02 4.26 7.77 -8.71 0.32
N9 -1.95 -2.99 1.15 0.00 0.06 -0.07 -3.25 -7.05 6.75 0.45
O10 -1.19 -1.98 -0.73 -0.01 0.06 -0.09 -0.91 -0.82 4.48 0.22
H11 1.80 1.87 -2.06 -0.01 0.01 0.09 -0.47 0.49 -1.20 0.05
H12 3.26 2.06 -1.07 0.02 0.02 0.06 -1.32 -0.83 -0.28 0.03
H13 2.70 0.41 -1.58 0.01 -0.02 0.02 -0.66 1.07 0.51 0.01
H14 1.18 2.34 0.22 0.03 -0.03 0.01 -0.95 2.86 0.91 0.05
H15 2.03 0.91 0.76 -0.02 -0.06 -0.01 -0.59 0.64 -0.39 0.01
H16 0.47 -0.43 -0.66 -0.03 0.05 0.03 0.81 -1.88 -1.08 0.08
H17 -1.61 0.39 -1.55 -0.03 -0.04 -0.02 0.72 1.05 0.41 0.04
H18 -0.37 1.06 1.73 0.04 -0.03 -0.01 0.12 1.26 1.51 0.02
H19 -1.70 -0.87 2.45 -0.02 -0.08 0.07 1.12 0.45 -2.26 0.11
H20 -2.02 -3.94 0.77 0.02 -0.02 0.05 0.02 0.75 -0.44 0.02
H21 -2.06 -3.00 2.22 -0.03 0.06 0.00 0.25 0.27 -2.54 0.00

Sum of the work: 2.04 eV. Energy above the relaxed shape: 2.06 eV